Computed enthalpies of homolysis (gas phase, 298.15 K, ±0.5 kcal/mol)

Fc1ccc(Br)cc1:

| bond | radicals formed | enthalpy of homolysis (kcal/mol) |
| --- | --- | --- |
| C-F | [F] + Brc1cc[c]cc1 | 126.4 |
| C-Br | Fc1cc[c]cc1 + [Br] | 82.2 |
| C-H | Fc1[c]cc(Br)cc1 + [H] | 115.4 |
| C-H | Fc1c[c]c(Br)cc1 + [H] | 114.3 |

Fc1ccc(C(F)(F)F)cc1:

| bond | radicals formed | enthalpy of homolysis (kcal/mol) |
| --- | --- | --- |
| C-F | [F] + FC(F)(F)c1cc[c]cc1 | 126.6 |
| C-C | Fc1cc[c]cc1 + F[C](F)F | 111.1 |
| C-F | F[C](F)c1ccc(F)cc1 + [F] | 119.9 |
| C-H | Fc1[c]cc(C(F)(F)F)cc1 + [H] | 115.9 |
| C-H | Fc1c[c]c(C(F)(F)F)cc1 + [H] | 114.5 |

Fc1ccc(CCl)cc1:

| bond | radicals formed | enthalpy of homolysis (kcal/mol) |
| --- | --- | --- |
| C-F | [F] + ClCc1cc[c]cc1 | 126.6 |
| C-C | Fc1cc[c]cc1 + [CH2]Cl | 101.4 |
| C-Cl | [CH2]c1ccc(F)cc1 + [Cl] | 71.6 |
| C-H | Fc1[c]cc(CCl)cc1 + [H] | 115.4 |
| C-H | Fc1c[c]c(CCl)cc1 + [H] | 113.4 |
| C-H | Fc1ccc([CH]Cl)cc1 + [H] | 86.6 |

Fc1ccc(Cl)cc1:

| bond | radicals formed | enthalpy of homolysis (kcal/mol) |
| --- | --- | --- |
| C-F | [F] + Clc1cc[c]cc1 | 126.4 |
| C-Cl | Fc1cc[c]cc1 + [Cl] | 97.0 |
| C-H | Fc1[c]cc(Cl)cc1 + [H] | 115.5 |
| C-H | Fc1c[c]c(Cl)cc1 + [H] | 114.8 |

N#CCc1ccc([N+](=O)[O-])cc1:

| bond | radicals formed | enthalpy of homolysis (kcal/mol) |
| --- | --- | --- |
| C-C | [C]#N + [CH2]c1ccc([N+](=O)[O-])cc1 | 105.0 |
| C-C | [CH2]C#N + O=[N+]([O-])c1cc[c]cc1 | 94.2 |
| C-H | N#C[CH]c1ccc([N+](=O)[O-])cc1 + [H] | 81.9 |
| C-H | N#CCc1[c]cc([N+](=O)[O-])cc1 + [H] | 113.9 |
| C-H | N#CCc1c[c]c([N+](=O)[O-])cc1 + [H] | 115.9 |
| C-N | N#CCc1cc[c]cc1 + O=[N+][O-] | 72.3 |

N#Cc1ccc(C#N)cc1:

| bond | radicals formed | enthalpy of homolysis (kcal/mol) |
| --- | --- | --- |
| C-C | [C]#N + N#Cc1cc[c]cc1 | 131.9 |
| C-H | N#Cc1[c]cc(C#N)cc1 + [H] | 115.3 |

N#Cc1ccc(C(F)(F)F)cc1:

| bond | radicals formed | enthalpy of homolysis (kcal/mol) |
| --- | --- | --- |
| C-C | [C]#N + FC(F)(F)c1cc[c]cc1 | 132.4 |
| C-C | N#Cc1cc[c]cc1 + F[C](F)F | 109.3 |
| C-F | N#Cc1ccc([C](F)F)cc1 + [F] | 116.9 |
| C-H | N#Cc1[c]cc(C(F)(F)F)cc1 + [H] | 115.2 |
| C-H | N#Cc1c[c]c(C(F)(F)F)cc1 + [H] | 114.9 |

N#Cc1ccc(CCl)cc1:

| bond | radicals formed | enthalpy of homolysis (kcal/mol) |
| --- | --- | --- |
| C-C | [C]#N + ClCc1cc[c]cc1 | 133.4 |
| C-C | N#Cc1cc[c]cc1 + [CH2]Cl | 100.6 |
| C-Cl | [CH2]c1ccc(C#N)cc1 + [Cl] | 70.1 |
| C-H | N#Cc1[c]cc(CCl)cc1 + [H] | 114.7 |
| C-H | N#Cc1c[c]c(CCl)cc1 + [H] | 113.8 |
| C-H | N#Cc1ccc([CH]Cl)cc1 + [H] | 85.4 |